Geometry (calculated, gas phase, Å, at the energy minimum):

16
C5H7NO2S
C -0.674 -1.384 -0.163
O -1.934 1.659 0.545
H 1.349 -0.962 0.613
C 0.345 -1.597 -1.247
H -1.564 -0.825 -0.415
H -0.820 -2.169 0.562
C 0.631 -0.638 -0.128
H -0.090 1.080 -1.182
O -1.144 0.846 2.403
H 1.637 1.159 -0.788
H 0.889 -2.529 -1.260
N -1.029 1.356 1.307
H 0.135 -1.177 -2.219
C 0.352 1.643 0.801
S 1.258 2.695 1.595
C 0.661 0.844 -0.424

Structure: O=[N+]([O-])C(=S)CC1CC1

23
C7H13NO2
C 0.537 -0.501 1.671
H -2.929 0.390 0.211
H -2.827 2.079 -0.537
H 0.580 2.045 -1.217
C 0.782 -0.536 0.169
H -0.293 -0.939 -1.631
H -0.451 0.522 3.107
C 1.610 -1.767 -0.188
N -0.223 0.521 2.129
C -1.159 0.824 -0.853
H 1.378 0.345 -0.080
H 1.036 -2.669 0.051
C -0.528 -0.527 -0.645
H 2.671 -1.841 1.387
C -0.382 1.809 -1.675
C -2.367 1.116 -0.362
H 1.798 -1.763 -1.261
H -0.168 1.395 -2.662
O 1.023 -1.329 2.430
O 2.867 -1.782 0.444
H -0.934 2.737 -1.803
H -1.248 -1.206 -0.184
H -0.772 1.078 1.497

Structure: C=C(C)C[C@H](CO)C(N)=O

17
C5H9NOSi
H -2.567 -3.247 1.600
C 0.552 1.164 -0.628
H 0.715 1.123 -1.707
H 2.528 0.487 -0.126
H -2.821 -1.635 -0.840
H -0.249 -3.194 0.990
N 3.022 3.565 -0.611
O -0.010 -0.052 -0.167
H -1.446 0.183 -1.640
H 1.698 1.330 1.178
C -1.920 -1.406 -0.287
C 1.873 1.326 0.104
H -0.113 2.000 -0.405
C 2.530 2.572 -0.283
C -1.183 -0.401 -0.763
H -1.161 -1.451 2.354
Si -1.446 -2.363 1.230

Structure: N#CCCO/C=C\[SiH3]

28
C11H16O
C -0.964 -0.252 1.610
C -1.304 -1.181 -1.028
H 0.423 -1.933 -0.055
C -2.399 -0.795 -0.369
H 0.757 0.160 -2.231
H -2.648 0.905 0.896
C -0.055 3.330 1.971
O 2.890 -1.760 -0.566
H -0.923 1.564 -0.560
C -0.011 1.492 0.037
C 1.059 -0.732 -1.677
H -3.092 -0.607 1.638
H 2.627 0.296 -0.607
C -0.040 2.508 1.088
H 3.130 -0.427 -2.141
C 0.136 0.067 0.597
H 0.817 1.719 -0.634
H 1.101 0.007 1.107
H -1.410 -1.660 -1.996
H -0.070 4.059 2.742
H 0.992 -1.570 -2.373
C 0.100 -0.993 -0.513
H -0.888 0.411 2.471
H 3.799 -1.662 -0.279
H -0.809 -1.273 1.968
C 2.505 -0.577 -1.256
C -2.351 -0.145 0.983
H -3.372 -0.951 -0.820

Structure: C#CC[C@H]1CCC=C[C@H]1CCO

28
C11H16O
C 1.772 0.603 0.670
H -2.519 -1.092 0.582
H 0.037 -0.328 1.496
H 1.685 -2.080 0.755
C -0.459 0.346 -0.490
C 0.886 -1.701 0.114
H -3.093 1.506 1.471
H -0.372 1.238 -2.505
C 1.576 1.115 -1.759
H 1.468 1.591 1.022
C -1.255 -3.279 0.331
H 3.282 1.536 -0.552
C 0.255 0.943 -1.671
H -2.022 1.802 -0.667
H -0.858 2.177 0.595
C 2.519 0.762 -0.648
C -2.362 0.758 1.168
C -1.422 1.362 0.132
C -0.271 -2.589 0.220
H -1.813 0.463 2.067
H 1.256 -1.716 -0.913
H 1.997 1.530 -2.666
H 3.059 -0.157 -0.899
H 2.428 0.180 1.433
H -1.083 -0.462 -0.885
C 0.523 -0.264 0.520
H -2.106 -3.909 0.417
O -3.109 -0.336 0.664

Structure: C#CC[C@H]1CCC=C[C@@H]1CCO

25
C7H11F3N2OS
H -0.384 0.384 2.226
F 3.241 0.964 -2.778
O 1.446 0.456 -1.723
S -0.707 -2.343 0.866
H -2.601 0.957 -2.056
C -0.447 0.001 -0.651
C 0.358 -0.399 2.381
N 0.058 0.793 -1.541
C 1.965 1.299 -2.641
H -3.533 1.193 -0.557
H -1.263 -1.673 3.117
H -2.096 2.176 -0.890
C 0.335 -1.098 0.036
H -2.179 -0.584 0.134
H 2.044 -1.234 1.331
C -0.336 -1.744 2.553
C 1.234 -0.528 1.143
F 1.903 2.572 -2.267
F 1.375 1.202 -3.827
H 0.942 -0.146 3.266
N -1.731 0.219 -0.280
C -2.538 1.187 -0.991
H 0.317 -2.467 3.036
H 1.670 0.419 0.831
H 0.929 -1.605 -0.719

Structure: CN/C(=N/OC(F)(F)F)[C@H]1CCCS1